# Geometry (calculated, gas phase, Å, at the energy minimum)

22
C10H9NOS
C 0.2543 -0.1379 -0.0328
H 3.1678 -1.2974 -1.2876
H -2.4688 0.0048 3.1757
H 1.4608 -1.8659 0.4146
C 2.1582 0.4744 -1.9761
H -1.3579 2.5044 -0.9022
N -1.0176 1.6571 -0.4885
H -2.5589 1.3258 0.9379
C 1.0726 1.3239 -1.8343
O -0.4804 -2.0962 2.0578
C -1.2127 -1.1421 1.8599
C 0.1424 1.0020 -0.8477
C -0.8927 -0.1441 0.8388
C -1.6332 0.9705 0.5189
H -2.5665 -1.7581 3.3800
H -3.3488 -0.9645 1.9962
C -2.4819 -0.9536 2.6568
H 3.7666 -0.3429 -3.4591
C 2.2993 -0.6666 -1.1597
H 0.9527 2.1870 -2.4747
C 1.3559 -0.9869 -0.2026
S 3.3885 0.9064 -3.1717
SMILES: CC(=O)c1c[nH]c2cc(S)ccc12

23
C10H8N2O3
O -1.1649 2.9205 0.1261
C 0.6286 0.8067 -1.2669
O 3.0932 -1.5750 -3.5037
H -0.4375 -2.3230 1.7654
N -0.4306 -1.4306 1.3082
H -2.6832 3.4081 2.0502
H 1.9554 0.4250 -2.9158
C -2.3728 2.3699 2.1047
H -1.8751 2.1857 3.0568
N 2.5890 -2.1138 -2.5303
C 0.2818 -1.1208 0.1686
O 2.7795 -3.2784 -2.2049
H 0.4363 1.8391 -1.5127
H -3.2499 1.7242 2.0557
C -0.8795 0.7216 0.8645
C 1.4668 0.0276 -2.0411
C -1.4411 2.0726 0.9553
C -1.1207 -0.3294 1.7202
C 0.0228 0.2300 -0.1420
H -1.7414 -0.3700 2.5987
C 1.6934 -1.3098 -1.6911
C 1.1202 -1.9230 -0.5945
H 1.3296 -2.9573 -0.3715
SMILES: CC(=O)c1c[nH]c2cc([N+](=O)[O-])ccc12